## Computed bond dissociation enthalpy by substituent (gas phase, 298.15 K, machine-learned potential, ±0.5 kcal/mol)

substituent: molecule, product, bond dissociation enthalpy (kcal/mol)
H: C[Si](C)(C)CC(=O)CO, C[Si](C)(C)C[C]=O + [CH2]O, 82.8
4-methoxyphenyl: COc1ccc(C(O)C(=O)C[Si](C)(C)C)cc1, COc1ccc([CH]O)cc1 + C[Si](C)(C)C[C]=O, 72.1
carboxy: C[Si](C)(C)CC(=O)C(O)C(=O)O, C[Si](C)(C)C[C]=O + O=C(O)[CH]O, 70.3
4-fluorophenyl: C[Si](C)(C)CC(=O)C(O)c1ccc(F)cc1, C[Si](C)(C)C[C]=O + O[CH]c1ccc(F)cc1, 71.0
methylsulfonyl: C[Si](C)(C)CC(=O)C(O)S(C)(=O)=O, C[Si](C)(C)C[C]=O + CS(=O)(=O)[CH]O, 79.2
4-cyanophenyl: C[Si](C)(C)CC(=O)C(O)c1ccc(C#N)cc1, C[Si](C)(C)C[C]=O + N#Cc1ccc([CH]O)cc1, 69.3